## Dissociation curves, calculated (isolated molecules, molecules kept rigid in the shapes that they have in contact, zero with the same shapes far apart, from a machine-learned potential, ±0.4 kJ/mol)

### N#C[C@@H](O)S and Oc1ccccc1 (phenol), C···C

| distance (Å) | interaction energy (kJ/mol) |
| --- | --- |
| 2.82 | -23.9 |
| 3.02 | -39.2 |
| 3.22 | -42.9 |
| 3.42 | -40.8 |
| 3.62 | -36.2 |
| 3.92 | -28.3 |
| 4.22 | -21.4 |
| 4.72 | -13.1 |
| 5.22 | -8.0 |
| 6.22 | -3.2 |
| 7.22 | -1.4 |
| 9.22 | -0.4 |

### [SiH3][C@@H]1C=CC1 and CF (fluoromethane), Si···C

| distance (Å) | interaction energy (kJ/mol) |
| --- | --- |
| 3.56 | -5.5 |
| 3.76 | -8.5 |
| 3.96 | -9.2 |
| 4.16 | -8.7 |
| 4.36 | -7.8 |
| 4.66 | -6.1 |
| 4.96 | -4.7 |
| 5.46 | -2.9 |
| 5.96 | -1.8 |
| 6.96 | -0.8 |
| 7.96 | -0.4 |
| 9.96 | -0.1 |

### CSCCN=O and COC (dimethyl ether), S···C

| distance (Å) | interaction energy (kJ/mol) |
| --- | --- |
| 3.56 | -7.5 |
| 3.76 | -17.7 |
| 3.96 | -20.1 |
| 4.16 | -18.8 |
| 4.36 | -16.3 |
| 4.66 | -12.1 |
| 4.96 | -8.7 |
| 5.46 | -4.8 |
| 5.96 | -2.6 |
| 6.96 | -0.7 |
| 7.96 | -0.1 |
| 9.96 | 0.1 |

### C/C([SiH3])=N/O and CC(=O)O (acetic acid), N···H

| distance (Å) | interaction energy (kJ/mol) |
| --- | --- |
| 1.44 | -9.2 |
| 1.64 | -34.3 |
| 1.84 | -39.6 |
| 2.04 | -36.8 |
| 2.24 | -31.4 |
| 2.54 | -22.8 |
| 2.84 | -16.0 |
| 3.34 | -8.7 |
| 3.84 | -4.9 |
| 4.84 | -1.7 |
| 5.84 | -0.7 |
| 7.84 | -0.2 |

### Br (hydrogen bromide) and CC (ethane), Br···C

| distance (Å) | interaction energy (kJ/mol) |
| --- | --- |
| 3.58 | -1.6 |
| 3.78 | -5.1 |
| 3.98 | -5.9 |
| 4.18 | -5.4 |
| 4.38 | -4.6 |
| 4.68 | -3.3 |
| 4.98 | -2.3 |
| 5.48 | -1.2 |
| 5.98 | -0.7 |
| 6.98 | -0.2 |
| 7.98 | -0.1 |
| 9.98 | 0.0 |

### S[C@@H]1CCO1 and CCl (chloromethane), S···Cl

| distance (Å) | interaction energy (kJ/mol) |
| --- | --- |
| 3.54 | -16.3 |
| 3.74 | -22.5 |
| 3.94 | -24.0 |
| 4.14 | -23.0 |
| 4.34 | -20.8 |
| 4.64 | -16.8 |
| 4.94 | -13.2 |
| 5.44 | -8.5 |
| 5.94 | -5.5 |
| 6.94 | -2.5 |
| 7.94 | -1.3 |
| 9.94 | -0.5 |